Electron affinities of radicals (calculated, isolated molecules, 298.15 K, ±0.6 kcal/mol)

radical: anion, electron affinity (kcal/mol)
CC(C)(C)CNS(=O)(=O)c1cccc(C[NH])c1: CC(C)(C)CNS(=O)(=O)c1cccc(C[NH-])c1, 36.3
[CH2]C(=O)c1cccc(S(=O)(=O)NCN(C)C)c1: [CH2-]C(=O)c1cccc(S(=O)(=O)NCN(C)C)c1, 56.7
[CH2]C(=O)c1cccc(S(=O)(=O)NCN)c1: [CH2-]C(=O)c1cccc(S(=O)(=O)NCN)c1, 57.8
[CH2]C(=O)c1cccc(S(=O)(=O)NCO)c1: [CH2-]C(=O)c1cccc(S(=O)(=O)NCO)c1, 58.2
CC(C)(C)C[N]S(=O)(=O)c1cccc(C2CC2)c1: CC(C)(C)C[N-]S(=O)(=O)c1cccc(C2CC2)c1, 73.5
CC(C)(C)C[N]S(=O)(=O)c1cccc(CN)c1: CC(C)(C)C[N-]S(=O)(=O)c1cccc(CN)c1, 75.5
CC(C)(C)C[N]S(=O)(=O)c1cccc(C(=O)O)c1: CC(C)(C)C[N-]S(=O)(=O)c1cccc(C(=O)O)c1, 77.3
CC(C)(C)C[N]S(=O)(=O)c1cccc(C=O)c1: CC(C)(C)C[N-]S(=O)(=O)c1cccc(C=O)c1, 78.7
CC(=O)c1cccc(S(=O)(=O)[N]CN)c1: CC(=O)c1cccc(S(=O)(=O)[N-]CN)c1, 81.0
CC(C)(C)C[N]S(=O)(=O)c1cccc([N+](=O)[O-])c1: CC(C)(C)C[N-]S(=O)(=O)c1cccc([N+](=O)[O-])c1, 81.5
CC(=O)c1cccc(S(=O)(=O)[N]CN(C)C)c1: CC(=O)c1cccc(S(=O)(=O)[N-]CN(C)C)c1, 81.7
CC(=O)c1cccc(S(=O)(=O)[N]CO)c1: CC(=O)c1cccc(S(=O)(=O)[N-]CO)c1, 86.7
CC(C)(C)CNS(=O)(=O)c1cccc(C([O])=O)c1: CC(C)(C)CNS(=O)(=O)c1cccc(C(=O)[O-])c1, 93.6